Geometry, calculated (gas phase, Å, at the energy minimum):

28
C10H8BrFN4O4
O 0.337 -0.578 -3.885
F -0.111 -4.139 3.506
H -0.086 3.341 -2.560
C -0.142 -0.239 -1.754
C -0.166 -0.438 -0.307
H -1.995 2.343 -3.173
C -0.754 0.763 -2.575
N 0.321 -2.725 1.829
C 0.515 -1.024 -2.648
Br 2.384 0.810 1.525
C 1.607 -0.749 2.214
H 2.291 -0.432 4.220
O 0.778 -1.366 0.049
C 1.151 -2.244 4.026
H 1.121 -1.905 -2.529
H 1.222 -2.554 5.056
H -3.167 2.476 -1.120
H -0.107 3.062 0.008
N -2.615 1.654 -1.324
C 1.737 -1.080 3.558
C 0.885 -1.611 1.399
O 0.194 2.617 -0.787
N -0.708 3.102 -1.794
C 0.462 -3.011 3.099
O -0.883 0.089 0.497
N -0.469 0.565 -3.834
C -1.561 1.989 -2.236
H -2.239 1.285 -0.459
SMILES: N[C@@H](NO)c1nocc1C(=O)Oc1nc(F)ccc1Br